Geometry (computed, isolated molecules, Å, at the energy minimum)

27
C11H13NOS
C -1.485 -2.703 3.224
C 0.636 -0.530 1.003
H 0.116 -3.056 1.840
C 0.777 0.387 -1.385
H 1.341 2.622 -3.996
C -2.175 -0.564 3.530
C 0.748 2.003 -4.666
O 2.227 -0.015 -3.826
H -1.204 0.988 2.429
C -1.246 -0.076 2.622
H -0.712 0.967 0.094
H -1.598 -3.749 3.479
H -0.962 0.971 -2.488
H 2.300 0.920 0.816
H 0.938 1.473 1.896
C 0.070 0.641 -2.485
H 1.795 0.032 -1.519
N -2.310 -1.856 3.843
C -0.521 -2.314 2.302
H 1.174 2.000 -5.666
H 1.268 -1.323 0.626
C 0.280 0.548 -0.014
C 1.260 0.832 1.089
H -2.847 0.118 4.034
C -0.383 -0.965 1.983
H -0.287 2.339 -4.701
S 0.802 0.309 -4.066
SMILES: C[S@@](=O)/C=C/[C@@H]1C[C@H]1c1ccncc1

27
C11H13NOS
C 1.176 0.330 -1.565
H 0.681 -0.476 -2.090
H -2.379 -2.165 0.498
C -1.935 1.973 -0.099
C 2.525 2.276 -0.257
C -1.261 -0.356 0.733
C -1.908 0.474 -0.290
H -1.468 2.343 0.803
O 0.310 -1.563 2.813
N 3.241 1.284 -0.789
H -2.757 0.029 -0.790
H 0.624 3.200 0.115
C -1.046 1.391 -1.148
C 0.434 1.370 -1.006
H -2.819 2.506 -0.411
C 1.139 2.363 -0.336
C -1.584 -1.621 0.994
H -1.391 1.484 -2.170
H -0.453 0.080 1.315
C 2.556 0.332 -1.431
S -0.743 -2.472 2.305
H 3.146 -0.471 -1.855
H 3.088 3.042 0.260
H -0.659 -4.263 0.717
H 0.686 -4.304 1.890
C 0.084 -3.668 1.245
H 0.714 -3.116 0.550
SMILES: C[S@@](=O)/C=C/[C@H]1C[C@H]1c1ccncc1

26
C9H16S
H -0.685 -0.326 -1.885
H -2.798 -2.302 0.566
H -0.878 -0.833 1.171
H 1.783 2.632 1.918
C 1.737 -2.623 -1.333
H -1.838 2.647 0.979
H 0.136 1.822 -1.383
H -0.070 1.013 1.573
C -0.103 1.165 -0.551
C -0.793 2.950 1.032
H 2.110 -3.140 -0.452
H -0.467 -3.168 0.702
C -0.969 -1.091 0.127
C -2.109 -2.019 -0.216
H 2.271 1.344 0.808
H 1.842 2.936 0.181
H 2.332 -2.915 -2.195
H -2.545 -1.899 -1.197
H -0.625 3.714 0.270
C 1.597 2.190 0.939
C 0.137 1.759 0.805
S 0.032 -3.100 -1.673
H 1.804 -1.546 -1.191
C -0.573 -0.053 -0.842
H -0.612 3.403 2.007
C -0.715 -2.564 -0.160
SMILES: CS[C@@H]1C[C@@H]1/C=C\C(C)C